Calculated electron affinities of radicals (isolated molecules, 298.15 K, ±1.8 kJ/mol)

radical: anion; electron affinity (kJ/mol)
C#CCPCC[O]: C#CCPCC[O-]; 223.0
[C]#CCPC: [C-]#CCPC; 293.2
[C]#CCPC(C)C: [C-]#CCPC(C)C; 296.8
[C]#CCPC=C: [C-]#CCPC=C; 297.5
[C]#CCPCCc1ccccc1: [C-]#CCPCCc1ccccc1; 311.9
[C]#CCPCCl: [C-]#CCPCCl; 315.3
[C]#CCPCCO: [C-]#CCPCCO; 331.5